**Bond strengths (computed, gas phase, 298.15 K, from a machine-learned potential, ±0.02 eV)**

C=CCC(=O)N(C)CC

| bond | radicals formed | bond dissociation enthalpy (eV) |
| --- | --- | --- |
| C-H | [CH]=CCC(=O)N(C)CC + [H] | 4.812 |
| C-H | C=[C]CC(=O)N(C)CC + [H] | 4.672 |
| C-H | [CH2]CN(C)C(=O)CC=C + [H] | 4.419 |
| C-C | [CH]=C + [CH2]C(=O)N(C)CC | 4.201 |
| C-H | C=CCC(=O)N(C)[CH]C + [H] | 4.024 |
| C-H | [CH2]N(CC)C(=O)CC=C + [H] | 3.976 |
| C-N | C=CC[C]=O + CC[N]C | 3.905 |
| C-N | C=CCC(=O)[N]C + [CH2]C | 3.893 |
| C-N | C=CCC(=O)[N]CC + [CH3] | 3.867 |
| C-H | C=C[CH]C(=O)N(C)CC + [H] | 3.568 |
| C-C | [CH2]N(C)C(=O)CC=C + [CH3] | 3.547 |
| C-C | [CH2]C=C + CCN(C)[C]=O | 3.041 |

C=CCC(=O)N(C)CC(=O)O

| bond | radicals formed | bond dissociation enthalpy (eV) |
| --- | --- | --- |
| C-H | [CH]=CCC(=O)N(C)CC(=O)O + [H] | 4.829 |
| O-H | C=CCC(=O)N(C)CC([O])=O + [H] | 4.824 |
| C-O | C=CCC(=O)N(C)C[C]=O + [OH] | 4.750 |
| C-H | C=[C]CC(=O)N(C)CC(=O)O + [H] | 4.665 |
| C-C | [CH]=C + [CH2]C(=O)N(C)CC(=O)O | 4.207 |
| C-H | [CH2]N(CC(=O)O)C(=O)CC=C + [H] | 4.092 |
| C-H | C=CCC(=O)N(C)[CH]C(=O)O + [H] | 4.041 |
| C-N | C=CCC(=O)[N]CC(=O)O + [CH3] | 3.990 |
| C-N | C=CC[C]=O + C[N]CC(=O)O | 3.943 |
| C-N | C=CCC(=O)[N]C + [CH2]C(=O)O | 3.748 |
| C-C | [CH2]N(C)C(=O)CC=C + O=[C]O | 3.671 |
| C-H | C=C[CH]C(=O)N(C)CC(=O)O + [H] | 3.650 |
| C-C | [CH2]C=C + CN([C]=O)CC(=O)O | 3.132 |

C=CCC(=O)N(C)CC(C)(C)C

| bond | radicals formed | bond dissociation enthalpy (eV) |
| --- | --- | --- |
| C-H | [CH]=CCC(=O)N(C)CC(C)(C)C + [H] | 4.843 |
| C-H | C=[C]CC(=O)N(C)CC(C)(C)C + [H] | 4.664 |
| C-H | [CH2]C(C)(C)CN(C)C(=O)CC=C + [H] | 4.414 |
| C-H | C=CCC(=O)N(C)[CH]C(C)(C)C + [H] | 4.199 |
| C-C | [CH]=C + [CH2]C(=O)N(C)CC(C)(C)C | 4.196 |
| C-H | [CH2]N(CC(C)(C)C)C(=O)CC=C + [H] | 3.984 |
| C-N | C=CCC(=O)[N]C + [CH2]C(C)(C)C | 3.937 |
| C-N | C=CC[C]=O + C[N]CC(C)(C)C | 3.874 |
| C-N | C=CCC(=O)[N]CC(C)(C)C + [CH3] | 3.784 |
| C-C | C=CCC(=O)N(C)C[C](C)C + [CH3] | 3.763 |
| C-H | C=C[CH]C(=O)N(C)CC(C)(C)C + [H] | 3.562 |
| C-C | [CH2]N(C)C(=O)CC=C + C[C](C)C | 3.423 |
| C-C | [CH2]C=C + CN([C]=O)CC(C)(C)C | 3.049 |

C=CCC(=O)N(C)CC(C)=O

| bond | radicals formed | bond dissociation enthalpy (eV) |
| --- | --- | --- |
| C-H | [CH]=CCC(=O)N(C)CC(C)=O + [H] | 4.822 |
| C-H | C=[C]CC(=O)N(C)CC(C)=O + [H] | 4.661 |
| C-C | [CH]=C + [CH2]C(=O)N(C)CC(C)=O | 4.223 |
| C-H | [CH2]C(=O)CN(C)C(=O)CC=C + [H] | 4.199 |
| C-H | [CH2]N(CC(C)=O)C(=O)CC=C + [H] | 4.063 |
| C-N | C=CC[C]=O + C[N]CC(C)=O | 3.989 |
| C-N | C=CCC(=O)[N]CC(C)=O + [CH3] | 3.939 |
| C-H | C=CCC(=O)N(C)[CH]C(C)=O + [H] | 3.715 |
| C-C | C=CCC(=O)N(C)C[C]=O + [CH3] | 3.714 |
| C-N | C=CCC(=O)[N]C + [CH2]C(C)=O | 3.705 |
| C-H | C=C[CH]C(=O)N(C)CC(C)=O + [H] | 3.594 |
| C-C | [CH2]N(C)C(=O)CC=C + C[C]=O | 3.310 |
| C-C | [CH2]C=C + CC(=O)CN(C)[C]=O | 3.134 |

C=CCC(=O)N(C)CC(N)=O

| bond | radicals formed | bond dissociation enthalpy (eV) |
| --- | --- | --- |
| N-H | C=CCC(=O)N(C)CC([NH])=O + [H] | 5.009 |
| C-H | [CH]=CCC(=O)N(C)CC(N)=O + [H] | 4.817 |
| C-H | C=[C]CC(=O)N(C)CC(N)=O + [H] | 4.692 |
| C-N | C=CCC(=O)N(C)C[C]=O + [NH2] | 4.386 |
| C-C | [CH]=C + [CH2]C(=O)N(C)CC(N)=O | 4.194 |
| C-H | [CH2]N(CC(N)=O)C(=O)CC=C + [H] | 4.048 |
| C-H | C=CCC(=O)N(C)[CH]C(N)=O + [H] | 4.046 |
| C-N | C=CCC(=O)[N]CC(N)=O + [CH3] | 3.949 |
| C-N | C=CC[C]=O + C[N]CC(N)=O | 3.917 |
| C-N | C=CCC(=O)[N]C + [CH2]C(N)=O | 3.869 |
| C-H | C=C[CH]C(=O)N(C)CC(N)=O + [H] | 3.646 |
| C-C | [CH2]N(C)C(=O)CC=C + N[C]=O | 3.533 |
| C-C | [CH2]C=C + CN([C]=O)CC(N)=O | 3.150 |

C=CCC(=O)N(C)CCC

| bond | radicals formed | bond dissociation enthalpy (eV) |
| --- | --- | --- |
| C-H | [CH]=CCC(=O)N(C)CCC + [H] | 4.813 |
| C-H | C=[C]CC(=O)N(C)CCC + [H] | 4.663 |
| C-H | [CH2]CCN(C)C(=O)CC=C + [H] | 4.390 |
| C-H | C=CCC(=O)N(C)C[CH]C + [H] | 4.275 |
| C-C | [CH]=C + [CH2]C(=O)N(C)CCC | 4.197 |
| C-H | C=CCC(=O)N(C)[CH]CC + [H] | 4.048 |
| C-H | [CH2]N(CCC)C(=O)CC=C + [H] | 4.001 |
| C-N | C=CCC(=O)[N]C + [CH2]CC | 3.917 |
| C-N | C=CC[C]=O + CCC[N]C | 3.908 |
| C-C | [CH2]CN(C)C(=O)CC=C + [CH3] | 3.906 |
| C-N | C=CCC(=O)[N]CCC + [CH3] | 3.848 |
| C-H | C=C[CH]C(=O)N(C)CCC + [H] | 3.578 |
| C-C | [CH2]N(C)C(=O)CC=C + [CH2]C | 3.514 |
| C-C | [CH2]C=C + CCCN(C)[C]=O | 3.032 |

C=CCC(=O)N(C)CCN

| bond | radicals formed | bond dissociation enthalpy (eV) |
| --- | --- | --- |
| C-H | [CH]=CCC(=O)N(C)CCN + [H] | 4.813 |
| C-H | C=[C]CC(=O)N(C)CCN + [H] | 4.651 |
| N-H | C=CCC(=O)N(C)CC[NH] + [H] | 4.310 |
| C-C | [CH]=C + [CH2]C(=O)N(C)CCN | 4.206 |
| C-H | C=CCC(=O)N(C)[CH]CN + [H] | 4.073 |
| C-H | [CH2]N(CCN)C(=O)CC=C + [H] | 3.979 |
| C-N | C=CCC(=O)[N]C + [CH2]CN | 3.960 |
| C-H | C=CCC(=O)N(C)C[CH]N + [H] | 3.913 |
| C-N | C=CC[C]=O + C[N]CCN | 3.892 |
| C-N | C=CCC(=O)[N]CCN + [CH3] | 3.836 |
| C-N | [CH2]CN(C)C(=O)CC=C + [NH2] | 3.763 |
| C-H | C=C[CH]C(=O)N(C)CCN + [H] | 3.570 |
| C-C | [CH2]N(C)C(=O)CC=C + [CH2]N | 3.258 |
| C-C | [CH2]C=C + CN([C]=O)CCN | 3.045 |

C=CCC(=O)N(C)CCO

| bond | radicals formed | bond dissociation enthalpy (eV) |
| --- | --- | --- |
| C-H | [CH]=CCC(=O)N(C)CCO + [H] | 4.819 |
| C-H | C=[C]CC(=O)N(C)CCO + [H] | 4.633 |
| O-H | C=CCC(=O)N(C)CC[O] + [H] | 4.591 |
| C-C | [CH]=C + [CH2]C(=O)N(C)CCO | 4.190 |
| C-O | [CH2]CN(C)C(=O)CC=C + [OH] | 4.179 |
| C-H | C=CCC(=O)N(C)[CH]CO + [H] | 4.110 |
| C-H | [CH2]N(CCO)C(=O)CC=C + [H] | 4.037 |
| C-N | C=CCC(=O)[N]C + [CH2]CO | 4.001 |
| C-H | C=CCC(=O)N(C)C[CH]O + [H] | 3.973 |
| C-N | C=CC[C]=O + C[N]CCO | 3.907 |
| C-N | C=CCC(=O)[N]CCO + [CH3] | 3.829 |
| C-H | C=C[CH]C(=O)N(C)CCO + [H] | 3.550 |
| C-C | [CH2]N(C)C(=O)CC=C + [CH2]O | 3.489 |
| C-C | [CH2]C=C + CN([C]=O)CCO | 3.105 |